# Geometry, calculated (isolated molecules, Å, at the energy minimum)

## CS(=O)(=O)c1cccc(C(=O)CCN)c1, C10H13NO3S

Rotational constants (GHz): 1.046, 0.274, 0.233

28
CS(=O)(=O)c1cccc(C(=O)CCN)c1 C10H13NO3S
C 1.08 1.33 -1.05
O -0.90 2.80 -1.85
H -2.29 -3.07 1.85
O 1.42 3.58 -2.30
H 2.40 -1.30 1.42
O 0.22 -2.19 2.03
H 4.00 0.17 0.20
H 3.12 1.88 -1.39
C 2.45 1.22 -0.86
C 0.46 1.65 -3.73
H -2.96 -2.17 4.09
H -1.37 -2.04 3.77
S 0.46 2.52 -2.19
C 0.18 0.53 -0.35
H -0.19 0.78 -3.64
H 1.48 1.36 -3.97
H 0.07 2.34 -4.47
H -1.97 -0.07 1.45
C 0.67 -0.42 0.54
C -1.74 -1.11 1.20
N -2.29 -1.70 3.50
H -2.02 -1.26 0.15
H -3.59 -1.89 1.89
C -2.53 -2.03 2.10
C -0.25 -1.32 1.32
C 2.93 0.26 0.04
H -0.88 0.68 -0.51
C 2.04 -0.55 0.72

## CS(=O)(=O)c1cccc(C(=O)CO)c1, C9H10O4S

Rotational constants (GHz): 1.154, 0.346, 0.284

24
CS(=O)(=O)c1cccc(C(=O)CO)c1 C9H10O4S
C 0.80 0.17 0.99
C 1.08 -2.20 0.74
H -0.37 1.08 -2.96
H -0.19 1.21 -0.60
C -0.06 -0.92 -0.97
O 2.19 1.45 2.76
C -1.23 0.41 -2.86
O -0.94 -1.93 -2.92
C -0.75 -0.91 -2.29
H -1.92 0.87 -2.14
O 0.99 2.75 1.00
C 0.14 0.24 -0.23
S 1.05 1.65 1.92
H 1.45 -3.14 1.12
H -0.26 2.64 3.54
O -1.86 0.22 -4.09
H -1.27 1.81 2.33
C -0.38 1.74 2.95
C 1.27 -1.04 1.48
C 0.41 -2.14 -0.47
H 1.81 -1.05 2.42
H 0.25 -3.03 -1.06
H -0.41 0.86 3.59
H -1.81 -0.73 -4.26

## CS(=O)(=O)c1cccc(C(=O)CS)c1, C9H10O3S2

Rotational constants (GHz): 0.864, 0.352, 0.274

24
CS(=O)(=O)c1cccc(C(=O)CS)c1 C9H10O3S2
C -1.84 1.00 -0.77
C -0.72 0.22 -1.03
H -2.66 1.01 -1.47
C 1.47 1.00 1.96
C 0.37 0.20 -0.17
H -1.37 -2.96 -2.83
H -2.40 -2.12 -1.63
H -0.80 2.32 2.18
O 1.38 1.61 3.01
H 1.23 -0.41 -0.43
H 3.55 0.65 2.25
H 2.25 -1.37 3.30
C 2.74 0.25 1.65
O 0.71 -1.03 -2.80
H 3.01 0.31 0.59
O -1.55 -0.19 -3.46
H -0.78 -2.72 -1.16
S 2.52 -1.52 2.00
C -1.38 -2.31 -1.96
H -2.73 2.37 0.61
C -1.87 1.76 0.40
S -0.67 -0.78 -2.49
C -0.79 1.74 1.27
C 0.34 0.97 0.99

## CSCC(=O)c1cccc(C(N)=O)c1, C10H11NO2S

Rotational constants (GHz): 0.961, 0.386, 0.294

25
CSCC(=O)c1cccc(C(N)=O)c1 C10H11NO2S
C 1.34 0.33 2.57
H -1.07 0.75 0.22
S -1.19 0.25 -2.59
C -0.25 0.29 0.75
H 1.71 -2.47 0.68
C 1.85 -0.89 2.14
H -2.29 -0.81 -0.79
H 0.13 0.19 -4.54
H 0.77 -0.96 -3.34
H 2.66 -1.35 2.69
C 1.32 -1.52 1.02
N -0.87 3.02 1.43
C -0.14 -0.57 -3.80
O 0.27 -2.64 -1.30
C 0.30 0.93 1.86
C -0.29 -1.66 -0.85
C 0.26 -0.93 0.33
H -1.98 -1.97 -2.10
H -1.09 3.95 1.71
C -1.55 -1.16 -1.51
H -0.73 2.86 0.45
C -0.20 2.26 2.34
H 1.73 0.84 3.44
O -0.03 2.63 3.49
H -0.68 -1.37 -4.29

## CSCC(=O)c1cccc(C=O)c1, C10H10O2S

Rotational constants (GHz): 1.645, 0.343, 0.309

23
CSCC(=O)c1cccc(C=O)c1 C10H10O2S
H 1.28 -1.53 -0.85
C 2.54 0.78 2.77
O -4.71 -0.53 -1.40
H -2.84 -2.26 -1.77
C -0.73 -2.04 -1.37
O 0.61 2.14 0.53
H -0.47 -3.03 -1.70
C 0.95 1.07 0.06
H 3.22 1.62 2.70
C -3.79 0.14 -1.01
C -2.05 -1.62 -1.41
H 1.51 1.14 2.78
C 0.26 -1.18 -0.89
S 2.82 -0.38 1.41
H 2.74 0.22 3.68
H -3.95 1.17 -0.66
H 3.01 1.62 0.07
C 2.42 0.70 0.02
C -0.06 0.10 -0.45
H 2.68 0.15 -0.88
C -1.40 0.52 -0.50
H -1.64 1.52 -0.15
C -2.38 -0.33 -0.97

## CSCC(=O)c1cccc(Cl)c1, C9H9ClOS

Rotational constants (GHz): 1.560, 0.346, 0.308

21
CSCC(=O)c1cccc(Cl)c1 C9H9ClOS
C -0.13 -0.58 2.05
H 1.96 2.36 -3.10
C -0.68 1.41 -1.20
S 0.35 -2.26 1.56
C 0.04 1.99 -2.23
Cl -0.80 2.86 -3.47
H -1.13 -4.01 1.04
C 1.43 1.90 -2.28
H 1.93 0.06 0.51
O -2.03 0.14 0.85
H 3.17 1.12 -1.33
H -1.75 1.48 -1.16
C -1.29 -2.98 1.37
H -1.82 -2.98 2.32
H 0.79 -0.07 2.35
C 0.00 0.71 -0.20
C -0.82 0.11 0.90
H -1.87 -2.45 0.62
C 1.39 0.61 -0.24
H -0.82 -0.62 2.89
C 2.10 1.20 -1.29